Calculated positions (Å), relaxed molecules. Atoms in the order of the SMILES, hydrogens last

F[C@@H]1CC[C@H]1[C@@H]1CO1

17
F[C@@H]1CC[C@H]1[C@@H]1CO1
F -1.74 1.50 0.34
C -0.95 0.61 -0.36
C -1.65 -0.57 -1.02
C -0.42 -1.43 -0.61
C -0.12 -0.37 0.48
C 1.30 -0.03 0.79
C 1.74 1.36 0.90
O 2.03 0.59 -0.27
H -0.33 1.17 -1.05
H -1.90 -0.49 -2.08
H -2.53 -0.86 -0.45
H 0.35 -1.42 -1.38
H -0.61 -2.45 -0.28
H -0.67 -0.60 1.40
H 1.87 -0.78 1.33
H 1.02 2.15 0.75
H 2.60 1.61 1.51

N#CC[C@@H](O)[C@H](O)C[C@H]1CO1

22
N#CC[C@@H](O)[C@H](O)C[C@H]1CO1
N -3.49 1.08 -2.05
C -2.71 1.49 -1.30
C -1.70 1.95 -0.35
C -0.50 1.02 -0.32
O 0.45 1.67 0.51
C -0.87 -0.35 0.27
O -1.11 -0.21 1.66
C 0.15 -1.45 -0.02
C 1.50 -1.22 0.59
C 2.73 -1.63 -0.08
O 2.34 -0.25 -0.08
H -2.14 2.02 0.64
H -1.37 2.95 -0.65
H -0.10 0.89 -1.33
H 1.32 1.31 0.31
H -1.82 -0.66 -0.18
H -0.48 0.45 1.97
H 0.26 -1.57 -1.10
H -0.25 -2.38 0.38
H 1.52 -1.13 1.67
H 2.66 -2.11 -1.04
H 3.61 -1.85 0.51

C=CN(C)Cc1ccc([N+](=O)[O-])cc1

26
C=CN(C)Cc1ccc([N+](=O)[O-])cc1
C -3.68 2.26 0.34
C -2.35 2.15 0.41
N -1.59 1.04 0.08
C -2.29 -0.06 -0.55
C -0.28 1.31 -0.48
C 0.71 0.21 -0.21
C 1.64 -0.15 -1.18
C 2.59 -1.13 -0.93
C 2.59 -1.75 0.31
N 3.58 -2.79 0.59
O 3.56 -3.32 1.69
O 4.38 -3.06 -0.29
C 1.67 -1.42 1.30
C 0.73 -0.43 1.03
H -4.15 3.17 0.70
H -4.32 1.48 -0.03
H -1.76 2.98 0.78
H -2.72 0.24 -1.52
H -1.60 -0.88 -0.71
H -3.10 -0.40 0.09
H -0.34 1.49 -1.57
H 0.09 2.24 -0.03
H 1.63 0.34 -2.15
H 3.32 -1.43 -1.67
H 1.70 -1.93 2.25
H -0.01 -0.16 1.77

O/C(=C\Oc1ccccc1)Cc1ccncc1

30
O/C(=C\Oc1ccccc1)Cc1ccncc1
O -0.53 -2.12 -2.28
C -0.31 -1.74 -1.00
C 0.37 -0.63 -0.69
O 0.92 0.09 -1.73
C 0.81 1.46 -1.69
C -0.11 2.12 -0.88
C -0.16 3.51 -0.92
C 0.68 4.23 -1.75
C 1.59 3.55 -2.56
C 1.66 2.17 -2.53
C -0.90 -2.70 -0.01
C -0.74 -2.27 1.41
C 0.39 -2.60 2.15
C 0.51 -2.15 3.46
N -0.41 -1.40 4.07
C -1.49 -1.09 3.36
C -1.70 -1.49 2.05
H -0.10 -1.46 -2.85
H 0.57 -0.29 0.31
H -0.78 1.55 -0.25
H -0.88 4.02 -0.29
H 0.63 5.31 -1.77
H 2.26 4.10 -3.21
H 2.37 1.62 -3.14
H -0.43 -3.67 -0.17
H -1.96 -2.82 -0.25
H 1.18 -3.20 1.71
H 1.38 -2.41 4.05
H -2.23 -0.48 3.87
H -2.60 -1.19 1.53

[N-]=[N+]=NCc1ccc([N+](=O)[O-])cc1

19
[N-]=[N+]=NCc1ccc([N+](=O)[O-])cc1
N -1.32 3.09 1.70
N -0.53 2.40 2.12
N 0.40 1.74 2.61
C 0.25 0.28 2.41
C 0.17 -0.09 0.95
C 1.30 0.04 0.14
C 1.23 -0.27 -1.21
C 0.02 -0.70 -1.73
N -0.06 -1.03 -3.16
O -1.14 -1.41 -3.59
O 0.95 -0.90 -3.83
C -1.12 -0.83 -0.95
C -1.03 -0.52 0.40
H -0.63 -0.08 2.94
H 1.13 -0.15 2.87
H 2.23 0.38 0.57
H 2.09 -0.18 -1.86
H -2.04 -1.17 -1.40
H -1.91 -0.62 1.03

C=C[C@@H]1COOO1

13
C=C[C@@H]1COOO1
C 0.33 -1.81 -1.27
C -0.29 -1.05 -0.36
C -0.05 0.41 -0.24
C 0.40 0.87 1.18
O -0.66 1.70 1.63
O -1.12 2.27 0.40
O -1.30 1.09 -0.40
H 0.15 -2.87 -1.32
H 1.02 -1.38 -1.98
H -0.99 -1.47 0.34
H 0.67 0.76 -0.99
H 0.48 0.05 1.88
H 1.34 1.43 1.12